Conformers (calculated, isolated molecules, atoms numbered as in the SMILES, hydrogens last, from a machine-learned potential, ±0.4 kJ/mol)

Oc1ccncc1Cl:

conformer,shape,energy above the lowest (kJ/mol)
1,H9-O1-C2-C3 -180°,0.0
2,H9-O1-C2-C3 -1°,13.7

Oc1cnccc1C1CC1:

conformer,shape,energy above the lowest (kJ/mol)
1,H11-O1-C2-C3 -174°; C6-C7-C8-C9 118°,0.0
2,H11-O1-C2-C3 1°; C6-C7-C8-C9 35°,1.7
3,H11-O1-C2-C3 175°; C6-C7-C8-C9 145°,16.4

Oc1cnccc1F:

conformer,shape,energy above the lowest (kJ/mol)
1,H9-O1-C2-C3 -180°,0.0
2,H9-O1-C2-C3 1°,8.3

Sc1ccncc1-c1ccccc1:

conformer,shape,energy above the lowest (kJ/mol)
1,H14-S1-C2-C3 174°; C6-C7-C8-C9 -60°,0.0
2,H14-S1-C2-C3 5°; C6-C7-C8-C9 124°,1.0

Sc1ccncc1Cc1ccccc1:

conformer,shape,energy above the lowest (kJ/mol)
1,H15-S1-C2-C3 -152°; C6-C7-C8-C9 110°; C7-C8-C9-C10 144°,0.0
2,H15-S1-C2-C3 -10°; C6-C7-C8-C9 -111°; C7-C8-C9-C10 44°,1.9
3,H15-S1-C2-C3 1°; C6-C7-C8-C9 -8°; C7-C8-C9-C10 95°,4.2

Sc1cnccc1Cc1ccccc1:

conformer,shape,energy above the lowest (kJ/mol)
1,H15-S1-C2-C3 -138°; C6-C7-C8-C9 108°; C7-C8-C9-C10 -36°,0.0
2,H15-S1-C2-C3 -1°; C6-C7-C8-C9 0°; C7-C8-C9-C10 -87°,1.5
3,H15-S1-C2-C3 15°; C6-C7-C8-C9 110°; C7-C8-C9-C10 -42°,2.4